## Enthalpies of homolysis, calculated (isolated molecules, 298.15 K, some bonds left out, ±0.6 kcal/mol)

### C[Si](C)(C)COc1nnn(C(F)(F)F)n1

bond	radicals formed	enthalpy of homolysis (kcal/mol)
C-F	C[Si](C)(C)COc1nnn([C](F)F)n1 + fluorine atom, [F]	124.0
C-O	C[Si](C)(C)C[O] + FC(F)(F)n1n[c]nn1	104.8
C-H	[CH2][Si](C)(C)COc1nnn(C(F)(F)F)n1 + hydrogen atom, [H]	101.2
C-H	C[Si](C)(C)[CH]Oc1nnn(C(F)(F)F)n1 + hydrogen atom, [H]	94.5
C-Si	methyl radical, [CH3] + C[Si](C)COc1nnn(C(F)(F)F)n1	93.5
C-Si	C[Si](C)C + [CH2]Oc1nnn(C(F)(F)F)n1	88.5
C-N	C[Si](C)(C)COC1=N[N]N=N1 + F[C](F)F	87.3
C-O	[CH2][Si](C)(C)C + [O]c1nnn(C(F)(F)F)n1	69.4

### C[Si](C)(C)COc1sccc1Cl

bond	radicals formed	enthalpy of homolysis (kcal/mol)
C-H	C[Si](C)(C)COc1s[c]cc1Cl + hydrogen atom, [H]	117.6
C-H	C[Si](C)(C)COc1sc[c]c1Cl + hydrogen atom, [H]	116.4
C-H	[CH2][Si](C)(C)COc1sccc1Cl + hydrogen atom, [H]	101.6
C-Cl	C[Si](C)(C)COc1[c]ccs1 + chlorine atom, [Cl]	97.8
C-O	C[Si](C)(C)C[O] + Clc1[c]scc1	94.7
C-Si	methyl radical, [CH3] + C[Si](C)COc1sccc1Cl	93.2
C-H	C[Si](C)(C)[CH]Oc1sccc1Cl + hydrogen atom, [H]	92.8
C-Si	C[Si](C)C + [CH2]Oc1sccc1Cl	86.8
C-O	[CH2][Si](C)(C)C + [O]c1sccc1Cl	45.6

### C[Si](C)(C)C[Si](C)(CCl)c1ccccc1

bond	radicals formed	enthalpy of homolysis (kcal/mol)
C-H	C[Si](C)(C)C[Si](C)(CCl)c1cc[c]cc1 + hydrogen atom, [H]	112.5
C-H	C[Si](C)(C)C[Si](C)(CCl)c1c[c]ccc1 + hydrogen atom, [H]	112.3
C-H	C[Si](C)(C)C[Si](C)(CCl)c1[c]cccc1 + hydrogen atom, [H]	110.6
C-Si	C[Si](CCl)C[Si](C)(C)C + phenyl radical, [c]1ccccc1	103.0
C-H	[CH2][Si](CCl)(C[Si](C)(C)C)c1ccccc1 + hydrogen atom, [H]	101.4
C-H	[CH2][Si](C)(C)C[Si](C)(CCl)c1ccccc1 + hydrogen atom, [H]	101.2
C-H	C[Si](C)(C)[CH][Si](C)(CCl)c1ccccc1 + hydrogen atom, [H]	98.6
C-H	C[Si](C)(C)C[Si](C)([CH]Cl)c1ccccc1 + hydrogen atom, [H]	94.5
C-Si	C[Si](C)C + [CH2][Si](C)(CCl)c1ccccc1	94.1
C-Si	[CH2][Si](C)(C)C + C[Si](CCl)c1ccccc1	92.8
C-Si	methyl radical, [CH3] + C[Si](C)C[Si](C)(CCl)c1ccccc1	92.6
C-Si	C[Si](C)(C)C[Si](CCl)c1ccccc1 + methyl radical, [CH3]	91.6
C-Si	C[Si](C[Si](C)(C)C)c1ccccc1 + [CH2]Cl	87.6
C-Cl	[CH2][Si](C)(C[Si](C)(C)C)c1ccccc1 + chlorine atom, [Cl]	82.1

### C[Si](C)(C)Cc1c(N)cccc1O

bond	radicals formed	enthalpy of homolysis (kcal/mol)
C-H	C[Si](C)(C)Cc1c(O)[c]ccc1N + hydrogen atom, [H]	113.9
C-H	C[Si](C)(C)Cc1c(N)[c]ccc1O + hydrogen atom, [H]	113.8
C-H	C[Si](C)(C)Cc1c(N)c[c]cc1O + hydrogen atom, [H]	112.9
C-O	C[Si](C)(C)Cc1[c]cccc1N + hydroxyl radical, [OH]	111.7
C-C	[CH2][Si](C)(C)C + Nc1[c]c(O)ccc1	104.4
C-N	C[Si](C)(C)Cc1[c]cccc1O + amino radical, [NH2]	104.1
C-H	[CH2][Si](C)(C)Cc1c(N)cccc1O + hydrogen atom, [H]	101.3
C-Si	methyl radical, [CH3] + C[Si](C)Cc1c(N)cccc1O	92.3
C-H	C[Si](C)(C)[CH]c1c(N)cccc1O + hydrogen atom, [H]	89.6
N-H	C[Si](C)(C)Cc1c([NH])cccc1O + hydrogen atom, [H]	89.0
O-H	C[Si](C)(C)Cc1c(N)cccc1[O] + hydrogen atom, [H]	84.2
C-Si	C[Si](C)C + [CH2]c1c(N)cccc1O	79.9

### C[Si](C)(C)N(C#Cc1cccc2ccccc12)C1CCCNC1

bond	radicals formed	enthalpy of homolysis (kcal/mol)
C-C	[C]#CN(C1CCCNC1)[Si](C)(C)C + [c]1cccc2ccccc12	121.1
C-N	C[Si](C)(C)[N]C1CCCNC1 + [C]#Cc1cccc2ccccc12	120.5
C-H	C[Si](C)(C)N(C#Cc1cccc2c[c]ccc12)C1CCCNC1 + hydrogen atom, [H]	112.9
C-H	C[Si](C)(C)N(C#Cc1cccc2[c]cccc12)C1CCCNC1 + hydrogen atom, [H]	112.8
C-H	C[Si](C)(C)N(C#Cc1cccc2ccc[c]c12)C1CCCNC1 + hydrogen atom, [H]	112.7
C-H	C[Si](C)(C)N(C#Cc1cc[c]c2ccccc12)C1CCCNC1 + hydrogen atom, [H]	112.4
C-H	C[Si](C)(C)N(C#Cc1[c]ccc2ccccc12)C1CCCNC1 + hydrogen atom, [H]	112.3
C-H	C[Si](C)(C)N(C#Cc1cccc2cc[c]cc12)C1CCCNC1 + hydrogen atom, [H]	111.3
C-H	C[Si](C)(C)N(C#Cc1c[c]cc2ccccc12)C1CCCNC1 + hydrogen atom, [H]	110.8
C-H	[CH2][Si](C)(C)N(C#Cc1cccc2ccccc12)C1CCCNC1 + hydrogen atom, [H]	101.3
C-H	C[Si](C)(C)N(C#Cc1cccc2ccccc12)C1[CH]CCNC1 + hydrogen atom, [H]	99.3
C-H	C[Si](C)(C)N(C#Cc1cccc2ccccc12)C1C[CH]CNC1 + hydrogen atom, [H]	99.3
C-H	C[Si](C)(C)N(C#Cc1cccc2ccccc12)[C]1CCCNC1 + hydrogen atom, [H]	94.9
N-H	C[Si](C)(C)N(C#Cc1cccc2ccccc12)C1CCC[N]C1 + hydrogen atom, [H]	94.2
C-Si	methyl radical, [CH3] + C[Si](C)N(C#Cc1cccc2ccccc12)C1CCCNC1	91.9
N-Si	C[Si](C)C + C(#Cc1cccc2ccccc12)[N]C1CCCNC1	86.6
C-N	C[Si](C)(C)[N]C#Cc1cccc2ccccc12 + [CH]1CCCNC1	65.3

### C[Si](C)(C)N(C(=O)Nc1ccnnc1)C(=O)C(F)(F)c1nnns1

bond	radicals formed	enthalpy of homolysis (kcal/mol)
N-Si	C[Si](C)C + O=C([N]C(=O)C(F)(F)c1nnns1)Nc1ccnnc1	121.3
C-H	C[Si](C)(C)N(C(=O)Nc1[c]cnnc1)C(=O)C(F)(F)c1nnns1 + hydrogen atom, [H]	112.4
C-N	C[Si](C)(C)N(C([NH])=O)C(=O)C(F)(F)c1nnns1 + [c]1ccnnc1	111.0
C-H	C[Si](C)(C)N(C(=O)Nc1[c]nncc1)C(=O)C(F)(F)c1nnns1 + hydrogen atom, [H]	109.6
C-H	C[Si](C)(C)N(C(=O)Nc1c[c]nnc1)C(=O)C(F)(F)c1nnns1 + hydrogen atom, [H]	109.2
N-H	C[Si](C)(C)N(C(=O)[N]c1ccnnc1)C(=O)C(F)(F)c1nnns1 + hydrogen atom, [H]	102.7
C-H	[CH2][Si](C)(C)N(C(=O)Nc1ccnnc1)C(=O)C(F)(F)c1nnns1 + hydrogen atom, [H]	101.4
C-F	C[Si](C)(C)N(C(=O)Nc1ccnnc1)C(=O)[C](F)c1nnns1 + fluorine atom, [F]	101.1
C-C	C[Si](C)(C)N(C(=O)Nc1ccnnc1)C(=O)[C](F)F + [c]1nnns1	98.7
C-N	C[Si](C)(C)[N]C(=O)Nc1ccnnc1 + O=[C]C(F)(F)c1nnns1	98.2
C-N	C[Si](C)(C)[N]C(=O)C(F)(F)c1nnns1 + O=[C]Nc1ccnnc1	94.2
C-Si	methyl radical, [CH3] + C[Si](C)N(C(=O)Nc1ccnnc1)C(=O)C(F)(F)c1nnns1	93.0
C-N	C[Si](C)(C)N([C]=O)C(=O)C(F)(F)c1nnns1 + [NH]c1ccnnc1	87.6
C-C	C[Si](C)(C)N([C]=O)C(=O)Nc1ccnnc1 + F[C](F)c1nnns1	71.0

### C[Si](C)(C)N1C(CN)C2CCCC21

bond	radicals formed	enthalpy of homolysis (kcal/mol)
C-H	C[Si](C)(C)N1C(CN)[C]2CCCC21 + hydrogen atom, [H]	103.7
C-H	[CH2][Si](C)(C)N1C(CN)C2CCCC21 + hydrogen atom, [H]	100.8
N-Si	C[Si](C)C + NCC1[N]C2CCCC12	100.3
C-H	C[Si](C)(C)N1C(CN)C2C[CH]CC21 + hydrogen atom, [H]	99.6
N-H	C[Si](C)(C)N1C(C[NH])C2CCCC21 + hydrogen atom, [H]	98.9
C-H	C[Si](C)(C)N1C2[CH]CCC2C1CN + hydrogen atom, [H]	98.2
C-H	C[Si](C)(C)N1C(CN)C2[CH]CCC21 + hydrogen atom, [H]	98.0
C-H	C[Si](C)(C)N1[C]2CCCC2C1CN + hydrogen atom, [H]	96.7
C-Si	methyl radical, [CH3] + C[Si](C)N1C(CN)C2CCCC21	90.8
C-H	C[Si](C)(C)N1[C](CN)C2CCCC21 + hydrogen atom, [H]	90.6
C-H	C[Si](C)(C)N1C([CH]N)C2CCCC21 + hydrogen atom, [H]	89.4
C-N	[CH2]C1C2CCCC2N1[Si](C)(C)C + amino radical, [NH2]	85.6
C-C	C[Si](C)(C)N1[CH]C2CCCC21 + [CH2]N	76.9